Heats of reaction (calculated, gas phase, 298.15 K, from a machine-learned potential, ±0.7 kcal/mol):

reaction                                                                                                    type                                             heat of reaction (kcal/mol)  ΔG (kcal/mol)
COCNC(CC#N)C(=O)O + methylamine (CN) -> CNC(=O)C(CC#N)NCOC + water (O)                                      condensation of the acid with methylamine        -10.6                        -10.1
COCNC(CC#N)C(=O)O + methanol (CO) -> COCNC(CC#N)C(=O)OC + water (O)                                         esterification with methanol                     -3.9                         -2.1
COCNC(CC#N)C(=O)O + methane (C) -> acetonitrile (CC#N) + COCNC(C)C(=O)O                                     exchange of groups with methane                  0.8                          -0.6
COCNC(CC#N)C(=O)O + chlorine (ClCl) -> N#CCC(NCOCCl)C(=O)O + hydrogen chloride (Cl)                         chlorination of a saturated carbon               -29.3                        -27.9
COCNC(COC)C(=O)O + methylamine (CN) -> CNC(=O)C(COC)NCOC + water (O)                                        condensation of the acid with methylamine        -10.6                        -9.5
COCNC(COC)C(=O)O + chlorine (ClCl) -> COCC(NC(Cl)OC)C(=O)O + hydrogen chloride (Cl)                         chlorination of a saturated carbon               -33.7                        -32.9
COCNC(COC)C(=O)O + methane (C) -> COCNC(C)COC + formic acid (O=CO)                                          exchange of groups with methane                  7.9                          6.1
COCNC(COC)C(=O)O -> COCCNCOC + carbon dioxide (O=C=O)                                                       loss of carbon dioxide                           -6.2                         -17.1
CONC(C(=O)O)N(C)C + methane (C) -> acetic acid (CC(=O)O) + CONCN(C)C                                        exchange of groups with methane                  3.9                          0.8
CONC(C(=O)O)N(C)C + methylamine (CN) -> CNC(=O)C(NOC)N(C)C + water (O)                                      condensation of the acid with methylamine        -9.4                         -8.8
CONC(C(=O)O)N(C)C + methanol (CO) -> CONC(C(=O)OC)N(C)C + water (O)                                         esterification with methanol                     -1.9                         -1.4
CONC(C(=O)O)N(C)C -> CONCN(C)C + carbon dioxide (O=C=O)                                                     loss of carbon dioxide                           -5.1                         -16.3
CONC(O)C(=O)O -> CONCO + carbon dioxide (O=C=O)                                                             loss of carbon dioxide                           -7.7                         -18.6
CONC(O)C(=O)O + methane (C) -> acetic acid (CC(=O)O) + CONCO                                                exchange of groups with methane                  1.3                          -1.5
CONC(O)C(=O)O -> CONC(=O)C(=O)O + hydrogen ([H][H])                                                         loss of hydrogen from the alcohol                7.8                          -0.7
CONC(O)C(=O)O + methane (C) -> CONC(C)O + formic acid (O=CO)                                                exchange of groups with methane                  3.5                          1.5
COc1ccc(C(N)C(=O)O)cc1 + chlorine (ClCl) -> COc1ccc(C(N)(Cl)C(=O)O)cc1 + hydrogen chloride (Cl)             chlorination of a saturated carbon               -31.4                        -30.6
COc1ccc(C(N)C(=O)O)cc1 + methane (C) -> acetic acid (CC(=O)O) + COc1ccc(CN)cc1                              exchange of groups with methane                  3.4                          0.0
COc1ccc(C(N)C(=O)O)cc1 + chlorine (ClCl) -> COc1ccc(C(N)C(=O)O)c(Cl)c1 + hydrogen chloride (Cl)             chlorination of the aromatic ring                -29.7                        -29.1
COc1ccc(C(N)C(=O)O)cc1 -> COc1ccc(CN)cc1 + carbon dioxide (O=C=O)                                           loss of carbon dioxide                           -5.7                         -17.1
COc1ccc(NC(Br)C(=O)O)cc1 + nitric acid (O[N+](=O)[O-]) -> COc1ccc(NC(Br)C(=O)O)cc1[N+](=O)[O-] + water (O)  nitration of the aromatic ring with nitric acid  -22.5                        -21.1
COc1ccc(NC(Br)C(=O)O)cc1 + methylamine (CN) -> CNC(=O)C(Br)Nc1ccc(OC)cc1 + water (O)                        condensation of the acid with methylamine        -10.0                        -9.3
COc1ccc(NC(Br)C(=O)O)cc1 + ammonia (N) -> COc1ccc(NC(N)C(=O)O)cc1 + hydrogen bromide (Br)                   exchange of bromine for amino                    3.0                          4.0
COc1ccc(NC(Br)C(=O)O)cc1 + chlorine (ClCl) -> O=C(O)C(Br)Nc1ccc(OCCl)cc1 + hydrogen chloride (Cl)           chlorination of a saturated carbon               -28.4                        -27.5